# Heats of reaction, computed (gas phase, 298.15 K, from a machine-learned potential, ±0.7 kcal/mol)

reaction	heat of reaction (kcal/mol)	Gibbs energy of reaction (kcal/mol)
C=CCC(C=C)SC=CC(C)(C)C + hydrogen peroxide, OO ⇌ C=CCC(C=C)S(=O)C=CC(C)(C)C + water, O	-51.7	-50.1
C=CCC(C=C)SC=CC(C)(C)C + hydrogen bromide, Br ⇌ C=CCC(SC=CC(C)(C)C)C(C)Br	-18.9	-7.6
isopropylcyclopropane, CC(C)C1CC1 + chlorine, ClCl ⇌ CC(C)C1(Cl)CC1 + hydrogen chloride, Cl	-30.7	-29.9
isopropylcyclopropane, CC(C)C1CC1 + methane, C ⇌ methylcyclopropane, CC1CC1 + propane, CCC	4.9	3.2
CC(C)C(Cl)NC(=O)c1ccccc1 + chlorine, ClCl ⇌ CC(C)(Cl)C(Cl)NC(=O)c1ccccc1 + hydrogen chloride, Cl	-32.3	-31.1
CC(C)C(Cl)NC(=O)c1ccccc1 + chlorine, ClCl ⇌ CC(C)C(Cl)NC(=O)c1ccc(Cl)cc1 + hydrogen chloride, Cl	-28.9	-28.4
C#CC1CCN(C(=O)O)CC1 + hydrogen, [H][H] ⇌ C=CC1CCN(C(=O)O)CC1	-40.4	-31.7
C#CC1CCN(C(=O)O)CC1 + chlorine, ClCl ⇌ C#CC1CCN(C(=O)O)C(Cl)C1 + hydrogen chloride, Cl	-32.5	-32.0
C=CCOC=CCOC + methane, C ⇌ propene, C=CC + COC=CCOC	3.7	1.8
C=CCOC=CCOC + water, O ⇌ C=CCOC(O)CCOC	-18.4	-6.3
COC(=O)C=C=CCCC#N + hydrogen bromide, Br ⇌ COC(=O)C=C(Br)CCCC#N	-27.9	-16.8
COC(=O)C=C=CCCC#N + 1,3-butadiene, C=CC=C ⇌ COC(=O)C=C1CC=CCC1CCC#N	-53.1	-38.0
NN1CCOC(CO)C1 ⇌ NN1CCOC(C=O)C1 + hydrogen, [H][H]	20.4	11.1
NN1CCOC(CO)C1 + chlorine, ClCl ⇌ NN1CC(Cl)OC(CO)C1 + hydrogen chloride, Cl	-31.8	-31.3
C=CC(O)C(=O)OCS + water, O ⇌ C=CC(O)C(=O)O + OCS	3.3	1.6
C=CC(O)C(=O)OCS + hydrogen chloride, Cl ⇌ CC(Cl)C(O)C(=O)OCS	-16.8	-5.8
C#CCCc1cccc(C(N)=O)c1 + chlorine, ClCl ⇌ C#CCCc1ccc(Cl)c(C(N)=O)c1 + hydrogen chloride, Cl	-26.8	-26.2
C#CCCc1cccc(C(N)=O)c1 + methane, C ⇌ propyne, C#CC + CCc1cccc(C(N)=O)c1	2.4	0.8
CC(=O)COCOCC1CO1 + methane, C ⇌ acetaldehyde, CC=O + CCOCOCC1CO1	7.4	5.0
CC(=O)COCOCC1CO1 + methylamine, CN ⇌ CN=C(C)COCOCC1CO1 + water, O	0.0	1.4
C=Cc1cc2ccc(C(C)=O)cc2o1 + hydrogen, [H][H] ⇌ CCc1cc2ccc(C(C)=O)cc2o1	-27.9	-19.5
C=Cc1cc2ccc(C(C)=O)cc2o1 + water, O ⇌ CC(=O)c1ccc2cc(C(C)O)oc2c1	-7.5	3.4